Calculated tautomeric equilibria (isolated molecules, 298.15 K, ±2 kJ/mol)

| tautomer A | tautomer B | ΔH (A to B) (kJ/mol) | ΔG (A to B) (kJ/mol) | B at equilibrium (%) |
| --- | --- | --- | --- | --- |
| O=C(OO)c1cccc(C=[N+]([O-])O)c1 | O=C(OO)c1cccc(C[N+](=O)[O-])c1 | -28 | -29 | >99 |
| O=C(OO)c1cccc(C=CO)c1 | O=CCc1cccc(C(=O)OO)c1 | -22 | -24 | >99 |